# Electron affinities of radicals (computed, isolated molecules, 298.15 K, machine-learned potential, ±2 kJ/mol)

{"radical": "OOC[S]", "anion": "OOC[S-]", "electron_affinity_kj_per_mol": 257}
{"radical": "[O]c1cccc(C=CN2CCCN2)n1", "anion": "[O-]c1cccc(C=CN2CCCN2)n1", "electron_affinity_kj_per_mol": 242}
{"radical": "Oc1cccc(C=CN2CCC[N]2)n1", "anion": "Oc1cccc(C=CN2CCC[N-]2)n1", "electron_affinity_kj_per_mol": 99}
{"radical": "[CH2]S(=O)(=O)C(N)C(=O)OCC=O", "anion": "[CH2-]S(=O)(=O)C(N)C(=O)OCC=O", "electron_affinity_kj_per_mol": 253}
{"radical": "CS(=O)(=O)[C](N)C(=O)OCC=O", "anion": "CS(=O)(=O)[C-](N)C(=O)OCC=O", "electron_affinity_kj_per_mol": 232}
{"radical": "CS(=O)(=O)C(N)C(=O)O[CH]C=O", "anion": "CS(=O)(=O)C(N)C(=O)O[CH-]C=O", "electron_affinity_kj_per_mol": 257}
{"radical": "[O]OCC=CC1CC1", "anion": "[O-]OCC=CC1CC1", "electron_affinity_kj_per_mol": 138}